**Dissociation curves of C=C(C)C#N and fluorobenzene (Fc1ccccc1), C···C, calculated (gas phase, molecules kept rigid in the shapes that they have in contact, zero with the same shapes far apart, ±0.1 kcal/mol)**

distance (Å)  interaction energy (kcal/mol)
3.01          -2.0
3.21          -3.9
3.41          -4.4
3.61          -4.1
3.81          -3.7
4.11          -2.9
4.41          -2.2
4.91          -1.4
5.41          -0.9
6.41          -0.4
7.41          -0.2
9.41          -0.1